Calculated reaction enthalpies from bond strengths (gas phase, 298.15 K, bond dissociation enthalpies in kJ/mol, ±2 kJ/mol)

O=C1OCC(CO)C1Cl + hydrogen chloride, Cl -> O=C1OCC(Cl)C1Cl + methanol, CO: ΔH 49.6 kJ/mol
  broken: C-C in O=C1OCC(CO)C1Cl 358.7, Cl-H in hydrogen chloride, Cl 431.1
  formed: C-Cl in O=C1OCC(Cl)C1Cl 338.6, C-H in methanol, CO 401.6